Geometry and vibrations (calculated, gas phase, Å, at the energy minimum):

CSc1ncc(N)cn1, C5H7N3S

Harmonic vibrations (cm^-1): 78, 107, 179, 181, 214, 307, 345, 387, 413, 435, 498, 634, 650, 683, 750, 781, 856, 926, 961, 984, 993, 1049, 1104, 1204, 1236, 1276, 1318, 1361, 1441, 1453, 1467, 1484, 1595, 1639, 1668, 3060, 3151, 3154, 3156, 3162, 3563, 3662
Zero-point energy: 3.320 eV
Entropy at 298.15 K (vibrations below 60 cm^-1 counted as 60): 387.0 J/(mol K)
Rotational constants (GHz): 4.271, 0.827, 0.696

16
CSc1ncc(N)cn1 C5H7N3S
N -1.251 0.151 -1.131
N -1.410 1.997 2.030
H -2.411 2.108 2.060
C -0.965 1.130 1.032
C 0.259 0.476 1.102
H 0.895 0.584 1.974
H 1.934 -2.576 -0.775
H 2.450 -2.639 -2.478
H -2.653 1.393 -0.288
C 2.050 -2.004 -1.691
H -1.046 1.792 2.946
N 0.720 -0.304 0.122
H 2.717 -1.166 -1.515
C -0.058 -0.428 -0.949
C -1.688 0.920 -0.144
S 0.457 -1.433 -2.292

CSc1ncc(OC(C)=O)cn1, C7H8N2O2S

Harmonic vibrations (cm^-1): 38, 51, 71, 88, 102, 149, 180, 197, 286, 334, 371, 412, 420, 459, 507, 595, 605, 642, 733, 751, 785, 844, 915, 959, 979, 984, 994, 1027, 1052, 1071, 1194, 1222, 1251, 1262, 1270, 1362, 1410, 1411, 1439, 1467, 1480, 1482, 1487, 1593, 1633, 1830, 3062, 3068, 3144, 3159, 3166, 3181, 3187, 3206
Zero-point energy: 4.003 eV
Entropy at 298.15 K (vibrations below 60 cm^-1 counted as 60): 461.9 J/(mol K)
Rotational constants (GHz): 2.754, 0.374, 0.341

20
CSc1ncc(OC(C)=O)cn1 C7H8N2O2S
N -1.010 -0.497 1.136
H 1.762 3.297 -2.480
C 2.523 2.639 -2.069
H -3.069 -1.233 2.749
H 2.927 2.047 -2.888
S -2.115 -2.922 1.327
N -0.827 -1.986 -0.723
C -0.137 -1.062 -1.378
C -2.472 -2.127 2.898
C -1.225 -1.656 0.513
C 0.148 0.173 -0.817
H -0.138 1.367 0.954
H 0.198 -1.298 -2.380
H -1.553 -1.871 3.417
O 2.303 1.523 0.056
H -3.034 -2.858 3.475
C -0.318 0.423 0.461
H 3.314 3.213 -1.602
C 1.912 1.722 -1.057
O 0.812 1.106 -1.593

CSc1ncc([N+](=O)[O-])cn1, C5H5N3O2S

Harmonic vibrations (cm^-1): 51, 70, 110, 152, 172, 242, 265, 319, 391, 410, 469, 527, 548, 640, 743, 748, 780, 790, 869, 984, 987, 995, 1001, 1040, 1164, 1216, 1241, 1261, 1362, 1380, 1410, 1435, 1468, 1480, 1564, 1618, 1630, 3065, 3163, 3171, 3214, 3214
Zero-point energy: 2.936 eV
Entropy at 298.15 K (vibrations below 60 cm^-1 counted as 60): 416.6 J/(mol K)
Rotational constants (GHz): 3.209, 0.494, 0.429

16
CSc1ncc([N+](=O)[O-])cn1 C5H5N3O2S
O 2.142 -0.013 3.078
H -0.723 -0.164 -4.318
C -0.278 -0.152 -3.326
N -1.653 0.143 0.398
N 0.506 -0.065 -0.629
S -1.656 0.011 -2.185
C -1.080 0.163 1.590
C 1.069 -0.046 0.576
H 0.259 -1.078 -3.147
H 2.145 -0.122 0.637
H 0.398 0.691 -3.232
O 0.188 0.195 4.002
N 0.924 0.085 3.033
C 0.301 0.068 1.720
C -0.827 0.030 -0.658
H -1.714 0.253 2.461

Cc1cnc(Br)nc1, C5H5BrN2

Harmonic vibrations (cm^-1): 21, 91, 220, 306, 311, 358, 411, 480, 624, 645, 778, 840, 932, 995, 1012, 1058, 1074, 1169, 1201, 1271, 1277, 1406, 1424, 1435, 1497, 1499, 1589, 1630, 3046, 3116, 3134, 3167, 3168
Zero-point energy: 2.553 eV
Entropy at 298.15 K (vibrations below 60 cm^-1 counted as 60): 368.4 J/(mol K)
Rotational constants (GHz): 5.943, 0.678, 0.611

13
Cc1cnc(Br)nc1 C5H5BrN2
H -2.092 -1.457 0.384
Br 3.910 1.091 0.274
C 2.096 0.585 0.155
N 1.852 -0.714 0.218
C -1.898 -0.532 -0.154
N 1.227 1.575 0.025
H -2.165 -0.691 -1.199
H -2.556 0.239 0.243
H 0.350 -2.115 0.181
C -0.461 -0.128 -0.026
H -0.774 2.001 -0.164
C 0.564 -1.055 0.126
C -0.051 1.200 -0.064

Cc1cnc(C=O)nc1, C6H6N2O

Harmonic vibrations (cm^-1): 22, 72, 147, 198, 320, 331, 413, 434, 471, 616, 658, 776, 794, 876, 926, 997, 1015, 1021, 1061, 1073, 1223, 1254, 1278, 1320, 1395, 1420, 1424, 1468, 1496, 1501, 1601, 1631, 1781, 2978, 3046, 3116, 3136, 3159, 3165
Zero-point energy: 3.076 eV
Entropy at 298.15 K (vibrations below 60 cm^-1 counted as 60): 374.7 J/(mol K)
Rotational constants (GHz): 5.356, 1.040, 0.875

15
Cc1cnc(C=O)nc1 C6H6N2O
H -0.412 0.865 3.579
C -0.360 -0.889 -2.326
O 1.371 1.772 3.282
C -1.049 -0.570 0.089
H -0.949 -1.804 -2.310
N -0.867 -0.091 1.320
C 0.425 1.127 2.913
H 0.586 -1.098 -2.821
H -1.957 -1.136 -0.080
N 1.212 0.848 0.624
H 1.775 0.548 -1.329
H -0.898 -0.157 -2.929
C -0.135 -0.371 -0.939
C 0.257 0.599 1.519
C 1.002 0.358 -0.593